# Calculated enthalpies of homolysis (isolated molecules, 298.15 K, from a machine-learned potential, ±0.03 eV)

## CC(=O)NCNC(=O)c1cccc(S(C)(=O)=O)c1

| bond | radicals formed | enthalpy of homolysis (eV) |
| --- | --- | --- |
| C-S | CC(=O)NCNC(=O)c1cccc([S](=O)=O)c1 + [CH3] (methyl radical) | 3.123 |
| C-S | CC(=O)NCNC(=O)c1c[c]ccc1 + C[S](=O)=O | 3.584 |
| C-C | [CH3] (methyl radical) + CS(=O)(=O)c1cccc(C(=O)NCN[C]=O)c1 | 3.891 |
| C-H | CC(=O)N[CH]NC(=O)c1cccc(S(C)(=O)=O)c1 + [H] (hydrogen atom) | 3.951 |
| C-N | CC([NH])=O + [CH2]NC(=O)c1cccc(S(C)(=O)=O)c1 | 4.032 |
| C-N | [CH2]NC(C)=O + CS(=O)(=O)c1cccc(C([NH])=O)c1 | 4.047 |
| C-H | [CH2]C(=O)NCNC(=O)c1cccc(S(C)(=O)=O)c1 + [H] (hydrogen atom) | 4.263 |
| C-N | C[C]=O (acetyl radical) + CS(=O)(=O)c1cccc(C(=O)NC[NH])c1 | 4.286 |
| C-N | CC(=O)NC[NH] + CS(=O)(=O)c1cccc([C]=O)c1 | 4.347 |
| C-C | CC(=O)NCN[C]=O + CS(=O)(=O)c1c[c]ccc1 | 4.443 |
| C-H | [CH2]S(=O)(=O)c1cccc(C(=O)NCNC(C)=O)c1 + [H] (hydrogen atom) | 4.523 |
| N-H | CC(=O)NC[N]C(=O)c1cccc(S(C)(=O)=O)c1 + [H] (hydrogen atom) | 4.694 |
| N-H | CC(=O)[N]CNC(=O)c1cccc(S(C)(=O)=O)c1 + [H] (hydrogen atom) | 4.769 |
| C-H | CC(=O)NCNC(=O)c1[c]c(S(C)(=O)=O)ccc1 + [H] (hydrogen atom) | 4.895 |
| C-H | CC(=O)NCNC(=O)c1c[c]cc(S(C)(=O)=O)c1 + [H] (hydrogen atom) | 4.915 |
| C-H | CC(=O)NCNC(=O)c1cc[c]c(S(C)(=O)=O)c1 + [H] (hydrogen atom) | 4.969 |
| C-H | CC(=O)NCNC(=O)c1[c]ccc(S(C)(=O)=O)c1 + [H] (hydrogen atom) | 4.995 |

## CC(=O)NCNC(=O)c1cccc([N+](=O)[O-])c1

| bond | radicals formed | enthalpy of homolysis (eV) |
| --- | --- | --- |
| C-N | CC(=O)NCNC(=O)c1c[c]ccc1 + O=[N+][O-] | 3.163 |
| C-C | [CH3] (methyl radical) + O=[C]NCNC(=O)c1cccc([N+](=O)[O-])c1 | 3.898 |
| C-H | CC(=O)N[CH]NC(=O)c1cccc([N+](=O)[O-])c1 + [H] (hydrogen atom) | 3.974 |
| C-N | CC([NH])=O + [CH2]NC(=O)c1cccc([N+](=O)[O-])c1 | 4.045 |
| C-N | [CH2]NC(C)=O + [NH]C(=O)c1cccc([N+](=O)[O-])c1 | 4.053 |
| C-H | [CH2]C(=O)NCNC(=O)c1cccc([N+](=O)[O-])c1 + [H] (hydrogen atom) | 4.262 |
| C-N | C[C]=O (acetyl radical) + [NH]CNC(=O)c1cccc([N+](=O)[O-])c1 | 4.292 |
| C-N | CC(=O)NC[NH] + O=[C]c1cccc([N+](=O)[O-])c1 | 4.350 |
| C-C | CC(=O)NCN[C]=O + O=[N+]([O-])c1c[c]ccc1 | 4.441 |
| N-H | CC(=O)[N]CNC(=O)c1cccc([N+](=O)[O-])c1 + [H] (hydrogen atom) | 4.772 |
| N-H | CC(=O)NC[N]C(=O)c1cccc([N+](=O)[O-])c1 + [H] (hydrogen atom) | 4.782 |
| C-H | CC(=O)NCNC(=O)c1[c]ccc([N+](=O)[O-])c1 + [H] (hydrogen atom) | 4.875 |
| C-H | CC(=O)NCNC(=O)c1c[c]cc([N+](=O)[O-])c1 + [H] (hydrogen atom) | 4.927 |
| C-H | CC(=O)NCNC(=O)c1[c]c([N+](=O)[O-])ccc1 + [H] (hydrogen atom) | 4.955 |
| C-H | CC(=O)NCNC(=O)c1cc[c]c([N+](=O)[O-])c1 + [H] (hydrogen atom) | 5.020 |

## CC(=O)Nc1cccc(C(=O)NCC(=O)O)c1

| bond | radicals formed | enthalpy of homolysis (eV) |
| --- | --- | --- |
| C-H | CC(=O)Nc1cccc(C(=O)N[CH]C(=O)O)c1 + [H] (hydrogen atom) | 3.578 |
| C-N | C[C]=O (acetyl radical) + [NH]c1cccc(C(=O)NCC(=O)O)c1 | 3.595 |
| C-C | [CH2]NC(=O)c1cccc(NC(C)=O)c1 + O=[C]O | 3.667 |
| C-C | [CH3] (methyl radical) + O=[C]Nc1cccc(C(=O)NCC(=O)O)c1 | 3.779 |
| C-N | CC(=O)Nc1cccc(C([NH])=O)c1 + [CH2]C(=O)O | 3.906 |
| C-N | CC(=O)Nc1cccc([C]=O)c1 + [NH]CC(=O)O | 4.176 |
| N-H | CC(=O)[N]c1cccc(C(=O)NCC(=O)O)c1 + [H] (hydrogen atom) | 4.200 |
| C-H | [CH2]C(=O)Nc1cccc(C(=O)NCC(=O)O)c1 + [H] (hydrogen atom) | 4.247 |
| C-C | CC(=O)Nc1c[c]ccc1 + O=[C]NCC(=O)O | 4.416 |
| N-H | CC(=O)Nc1cccc(C(=O)[N]CC(=O)O)c1 + [H] (hydrogen atom) | 4.675 |
| C-O | CC(=O)Nc1cccc(C(=O)NC[C]=O)c1 + [OH] (hydroxyl radical) | 4.741 |
| C-N | CC([NH])=O + O=C(O)CNC(=O)c1c[c]ccc1 | 4.745 |
| O-H | CC(=O)Nc1cccc(C(=O)NCC([O])=O)c1 + [H] (hydrogen atom) | 4.783 |
| C-H | CC(=O)Nc1[c]c(C(=O)NCC(=O)O)ccc1 + [H] (hydrogen atom) | 4.789 |
| C-H | CC(=O)Nc1cc[c]c(C(=O)NCC(=O)O)c1 + [H] (hydrogen atom) | 4.809 |
| C-H | CC(=O)Nc1[c]ccc(C(=O)NCC(=O)O)c1 + [H] (hydrogen atom) | 4.878 |
| C-H | CC(=O)Nc1c[c]cc(C(=O)NCC(=O)O)c1 + [H] (hydrogen atom) | 4.897 |

## CC(=O)Nc1cccc(C(=O)NCC(C)C)c1

| bond | radicals formed | enthalpy of homolysis (eV) |
| --- | --- | --- |
| C-C | [CH2]NC(=O)c1cccc(NC(C)=O)c1 + C[CH]C (isopropyl radical) | 3.545 |
| C-N | C[C]=O (acetyl radical) + CC(C)CNC(=O)c1cccc([NH])c1 | 3.634 |
| C-C | [CH3] (methyl radical) + CC(C)CNC(=O)c1cccc(N[C]=O)c1 | 3.830 |
| C-C | C[CH]CNC(=O)c1cccc(NC(C)=O)c1 + [CH3] (methyl radical) | 3.895 |
| C-H | CC(=O)Nc1cccc(C(=O)N[CH]C(C)C)c1 + [H] (hydrogen atom) | 4.152 |
| C-N | CC(=O)Nc1cccc(C([NH])=O)c1 + [CH2]C(C)C | 4.159 |
| N-H | CC(=O)[N]c1cccc(C(=O)NCC(C)C)c1 + [H] (hydrogen atom) | 4.192 |
| C-N | CC(=O)Nc1cccc([C]=O)c1 + CC(C)C[NH] | 4.215 |
| C-H | C[C](C)CNC(=O)c1cccc(NC(C)=O)c1 + [H] (hydrogen atom) | 4.240 |
| C-H | [CH2]C(=O)Nc1cccc(C(=O)NCC(C)C)c1 + [H] (hydrogen atom) | 4.246 |
| C-H | [CH2]C(C)CNC(=O)c1cccc(NC(C)=O)c1 + [H] (hydrogen atom) | 4.413 |
| C-C | CC(=O)Nc1c[c]ccc1 + CC(C)CN[C]=O | 4.425 |
| N-H | CC(=O)Nc1cccc(C(=O)[N]CC(C)C)c1 + [H] (hydrogen atom) | 4.607 |
| C-H | CC(=O)Nc1[c]c(C(=O)NCC(C)C)ccc1 + [H] (hydrogen atom) | 4.769 |
| C-N | CC([NH])=O + CC(C)CNC(=O)c1c[c]ccc1 | 4.799 |
| C-H | CC(=O)Nc1cc[c]c(C(=O)NCC(C)C)c1 + [H] (hydrogen atom) | 4.836 |
| C-H | CC(=O)Nc1c[c]cc(C(=O)NCC(C)C)c1 + [H] (hydrogen atom) | 4.893 |
| C-H | CC(=O)Nc1[c]ccc(C(=O)NCC(C)C)c1 + [H] (hydrogen atom) | 4.907 |

## CC(=O)Nc1cccc(C(=O)NCC(F)(F)F)c1

| bond | radicals formed | enthalpy of homolysis (eV) |
| --- | --- | --- |
| C-N | C[C]=O (acetyl radical) + [NH]c1cccc(C(=O)NCC(F)(F)F)c1 | 3.651 |
| C-C | [CH3] (methyl radical) + O=[C]Nc1cccc(C(=O)NCC(F)(F)F)c1 | 3.846 |
| C-C | [CH2]NC(=O)c1cccc(NC(C)=O)c1 + F[C](F)F | 3.994 |
| C-H | CC(=O)Nc1cccc(C(=O)N[CH]C(F)(F)F)c1 + [H] (hydrogen atom) | 4.089 |
| C-N | CC(=O)Nc1cccc(C([NH])=O)c1 + [CH2]C(F)(F)F | 4.163 |
| N-H | CC(=O)[N]c1cccc(C(=O)NCC(F)(F)F)c1 + [H] (hydrogen atom) | 4.216 |
| C-N | CC(=O)Nc1cccc([C]=O)c1 + [NH]CC(F)(F)F | 4.233 |
| C-H | [CH2]C(=O)Nc1cccc(C(=O)NCC(F)(F)F)c1 + [H] (hydrogen atom) | 4.253 |
| C-C | CC(=O)Nc1c[c]ccc1 + O=[C]NCC(F)(F)F | 4.477 |
| N-H | CC(=O)Nc1cccc(C(=O)[N]CC(F)(F)F)c1 + [H] (hydrogen atom) | 4.675 |
| C-H | CC(=O)Nc1[c]c(C(=O)NCC(F)(F)F)ccc1 + [H] (hydrogen atom) | 4.768 |
| C-N | CC([NH])=O + O=C(NCC(F)(F)F)c1c[c]ccc1 | 4.807 |
| C-H | CC(=O)Nc1cc[c]c(C(=O)NCC(F)(F)F)c1 + [H] (hydrogen atom) | 4.849 |
| C-H | CC(=O)Nc1c[c]cc(C(=O)NCC(F)(F)F)c1 + [H] (hydrogen atom) | 4.905 |
| C-H | CC(=O)Nc1[c]ccc(C(=O)NCC(F)(F)F)c1 + [H] (hydrogen atom) | 4.911 |
| C-F | CC(=O)Nc1cccc(C(=O)NC[C](F)F)c1 + [F] (fluorine atom) | 5.552 |

## CC(=O)Nc1cccc(C(=O)NCC2CC2)c1

| bond | radicals formed | enthalpy of homolysis (eV) |
| --- | --- | --- |
| C-N | C[C]=O (acetyl radical) + [NH]c1cccc(C(=O)NCC2CC2)c1 | 3.631 |
| C-C | [CH3] (methyl radical) + O=[C]Nc1cccc(C(=O)NCC2CC2)c1 | 3.823 |
| C-H | CC(=O)Nc1cccc(C(=O)N[CH]C2CC2)c1 + [H] (hydrogen atom) | 3.961 |
| C-C | [CH2]NC(=O)c1cccc(NC(C)=O)c1 + [CH]1CC1 | 3.984 |
| C-N | CC(=O)Nc1cccc(C([NH])=O)c1 + [CH2]C1CC1 | 4.011 |
| N-H | CC(=O)[N]c1cccc(C(=O)NCC2CC2)c1 + [H] (hydrogen atom) | 4.185 |
| C-N | CC(=O)Nc1cccc([C]=O)c1 + [NH]CC1CC1 | 4.205 |
| C-H | [CH2]C(=O)Nc1cccc(C(=O)NCC2CC2)c1 + [H] (hydrogen atom) | 4.249 |
| C-C | CC(=O)Nc1c[c]ccc1 + O=[C]NCC1CC1 | 4.410 |
| N-H | CC(=O)Nc1cccc(C(=O)[N]CC2CC2)c1 + [H] (hydrogen atom) | 4.611 |
| C-H | CC(=O)Nc1cccc(C(=O)NC[C]2CC2)c1 + [H] (hydrogen atom) | 4.628 |
| C-H | CC(=O)Nc1cccc(C(=O)NCC2[CH]C2)c1 + [H] (hydrogen atom) | 4.719 |
| C-H | CC(=O)Nc1[c]c(C(=O)NCC2CC2)ccc1 + [H] (hydrogen atom) | 4.776 |
| C-N | CC([NH])=O + O=C(NCC1CC1)c1c[c]ccc1 | 4.796 |
| C-H | CC(=O)Nc1cc[c]c(C(=O)NCC2CC2)c1 + [H] (hydrogen atom) | 4.832 |
| C-H | CC(=O)Nc1c[c]cc(C(=O)NCC2CC2)c1 + [H] (hydrogen atom) | 4.893 |
| C-H | CC(=O)Nc1[c]ccc(C(=O)NCC2CC2)c1 + [H] (hydrogen atom) | 4.905 |

## CC(=O)Nc1cccc(C(=O)NCCN)c1

| bond | radicals formed | enthalpy of homolysis (eV) |
| --- | --- | --- |
| C-C | [CH2]NC(=O)c1cccc(NC(C)=O)c1 + [CH2]N | 3.335 |
| C-N | C[C]=O (acetyl radical) + [NH]c1cccc(C(=O)NCCN)c1 | 3.606 |
| C-C | [CH3] (methyl radical) + NCCNC(=O)c1cccc(N[C]=O)c1 | 3.803 |
| C-N | [CH2]CNC(=O)c1cccc(NC(C)=O)c1 + [NH2] (amino radical) | 3.811 |
| C-H | CC(=O)Nc1cccc(C(=O)N[CH]CN)c1 + [H] (hydrogen atom) | 3.976 |
| C-H | CC(=O)Nc1cccc(C(=O)NC[CH]N)c1 + [H] (hydrogen atom) | 4.042 |
| N-H | CC(=O)[N]c1cccc(C(=O)NCCN)c1 + [H] (hydrogen atom) | 4.176 |
| C-N | CC(=O)Nc1cccc(C([NH])=O)c1 + [CH2]CN | 4.198 |
| C-N | CC(=O)Nc1cccc([C]=O)c1 + [NH]CCN | 4.218 |
| C-H | [CH2]C(=O)Nc1cccc(C(=O)NCCN)c1 + [H] (hydrogen atom) | 4.275 |
| N-H | CC(=O)Nc1cccc(C(=O)NCC[NH])c1 + [H] (hydrogen atom) | 4.336 |
| C-C | CC(=O)Nc1c[c]ccc1 + NCCN[C]=O | 4.400 |
| N-H | CC(=O)Nc1cccc(C(=O)[N]CCN)c1 + [H] (hydrogen atom) | 4.649 |
| C-N | CC([NH])=O + NCCNC(=O)c1c[c]ccc1 | 4.768 |
| C-H | CC(=O)Nc1[c]c(C(=O)NCCN)ccc1 + [H] (hydrogen atom) | 4.805 |
| C-H | CC(=O)Nc1cc[c]c(C(=O)NCCN)c1 + [H] (hydrogen atom) | 4.831 |
| C-H | CC(=O)Nc1c[c]cc(C(=O)NCCN)c1 + [H] (hydrogen atom) | 4.874 |
| C-H | CC(=O)Nc1[c]ccc(C(=O)NCCN)c1 + [H] (hydrogen atom) | 4.901 |

## CC(=O)Nc1cccc(C(=O)NCCO)c1

| bond | radicals formed | enthalpy of homolysis (eV) |
| --- | --- | --- |
| C-C | [CH2]NC(=O)c1cccc(NC(C)=O)c1 + [CH2]O | 3.538 |
| C-N | C[C]=O (acetyl radical) + [NH]c1cccc(C(=O)NCCO)c1 | 3.637 |
| C-C | [CH3] (methyl radical) + O=[C]Nc1cccc(C(=O)NCCO)c1 | 3.835 |
| C-H | CC(=O)Nc1cccc(C(=O)NC[CH]O)c1 + [H] (hydrogen atom) | 4.009 |
| C-H | CC(=O)Nc1cccc(C(=O)N[CH]CO)c1 + [H] (hydrogen atom) | 4.037 |
| C-O | [CH2]CNC(=O)c1cccc(NC(C)=O)c1 + [OH] (hydroxyl radical) | 4.200 |
| N-H | CC(=O)[N]c1cccc(C(=O)NCCO)c1 + [H] (hydrogen atom) | 4.208 |
| C-N | CC(=O)Nc1cccc([C]=O)c1 + [NH]CCO | 4.212 |
| C-N | CC(=O)Nc1cccc(C([NH])=O)c1 + [CH2]CO | 4.212 |
| C-H | [CH2]C(=O)Nc1cccc(C(=O)NCCO)c1 + [H] (hydrogen atom) | 4.247 |
| C-C | CC(=O)Nc1c[c]ccc1 + O=[C]NCCO | 4.456 |
| O-H | CC(=O)Nc1cccc(C(=O)NCC[O])c1 + [H] (hydrogen atom) | 4.594 |
| N-H | CC(=O)Nc1cccc(C(=O)[N]CCO)c1 + [H] (hydrogen atom) | 4.601 |
| C-N | CC([NH])=O + O=C(NCCO)c1c[c]ccc1 | 4.801 |
| C-H | CC(=O)Nc1[c]c(C(=O)NCCO)ccc1 + [H] (hydrogen atom) | 4.810 |
| C-H | CC(=O)Nc1cc[c]c(C(=O)NCCO)c1 + [H] (hydrogen atom) | 4.834 |
| C-H | CC(=O)Nc1[c]ccc(C(=O)NCCO)c1 + [H] (hydrogen atom) | 4.895 |
| C-H | CC(=O)Nc1c[c]cc(C(=O)NCCO)c1 + [H] (hydrogen atom) | 4.896 |